Proton affinities (calculated, gas phase, 298.15 K, ±0.5 kcal/mol):

**C=CCOC(=O)Cc1ccc(OC)cc1**

| ion formed | atom | proton affinity (kcal/mol) |
| --- | --- | --- |
| C=CCOC(=[OH+])Cc1ccc(OC)cc1 | O | 210.0 |
| C=CCOC(=O)Cc1ccc([OH+]C)cc1 | O | 189.9 |
| C=CC[OH+]C(=O)Cc1ccc(OC)cc1 | O | 187.0 |

**CC#CCC(=O)OC**

| ion formed | atom | proton affinity (kcal/mol) |
| --- | --- | --- |
| CC#CCC(=[OH+])OC | O | 203.8 |
| CC#CCC(=O)[OH+]C | O | 183.7 |

**CC#CCC(=O)OCCO**

| ion formed | atom | proton affinity (kcal/mol) |
| --- | --- | --- |
| CC#CCC(=[OH+])OCCO | O | 207.4 |
| CC#CCC(=O)[OH+]CCO | O | 190.7 |

**CC#CCOC(=O)COC**

| ion formed | atom | proton affinity (kcal/mol) |
| --- | --- | --- |
| CC#CCOC(=[OH+])COC | O | 206.7 |
| CC#CCOC(=O)C[OH+]C | O | 200.0 |
| CC#CC[OH+]C(=O)COC | O | 189.6 |

**CC#CCOC(=O)C[SiH3]**

| ion formed | atom | proton affinity (kcal/mol) |
| --- | --- | --- |
| CC#CCOC(=[OH+])C[SiH3] | O | 204.8 |
| CC#CC[OH+]C(=O)C[SiH3] | O | 185.6 |

**CC#CCOC(=O)Cc1ccc(OC)cc1**

| ion formed | atom | proton affinity (kcal/mol) |
| --- | --- | --- |
| CC#CCOC(=[OH+])Cc1ccc(OC)cc1 | O | 210.0 |
| CC#CC[OH+]C(=O)Cc1ccc(OC)cc1 | O | 193.4 |
| CC#CCOC(=O)Cc1ccc([OH+]C)cc1 | O | 190.2 |

**CC(=O)CC(=O)OCC#N**

| ion formed | atom | proton affinity (kcal/mol) |
| --- | --- | --- |
| CC(=[OH+])CC(=O)OCC#N | O | 200.6 |
| CC(=O)CC(=O)OCC#[NH+] | N | 191.2 |

**CC(=O)CC(=O)OCC(=O)O**

| ion formed | atom | proton affinity (kcal/mol) |
| --- | --- | --- |
| CC(=[OH+])CC(=O)OCC(=O)O | O | 209.2 |
| CC(=O)CC(=O)OCC(O)=[OH+] | O | 208.9 |
| CC(=O)CC(=[OH+])OCC(=O)O | O | 208.1 |

**CC(=O)CC(=O)OCC(N)=O**

| ion formed | atom | proton affinity (kcal/mol) |
| --- | --- | --- |
| CC(=O)CC(=O)OCC(N)=[OH+] | O | 218.2 |
| CC(=O)CC(=[OH+])OCC(N)=O | O | 209.0 |

**CC(=O)CC(=O)OCC1CC1**

| ion formed | atom | proton affinity (kcal/mol) |
| --- | --- | --- |
| CC(=O)CC(=[OH+])OCC1CC1 | O | 212.8 |

**CC(=O)CC(=O)OCCN**

| ion formed | atom | proton affinity (kcal/mol) |
| --- | --- | --- |
| CC(=O)CC(=O)OCC[NH3+] | N | 234.5 |

**CC(=O)CC(=O)OCNC(C)=O**

| ion formed | atom | proton affinity (kcal/mol) |
| --- | --- | --- |
| CC(=O)CC(=O)OCNC(C)=[OH+] | O | 220.1 |
| CC(=O)NCOC(=O)CC(C)=[OH+] | O | 211.7 |